Enthalpies of isomers (computed, gas phase, 298.15 K, ±1 kJ/mol):

C7H9F2N3O2

isomer,relative enthalpy (kJ/mol)
ON[C@]1(Cc2cnoc2)N[C@H]1C(F)F,0.0
ON[C@]1(Cc2cnoc2)N[C@@H]1C(F)F,1.5

C8H10S2

isomer,relative enthalpy (kJ/mol)
C#CC[C@H](C=C)S/C=C\S,0.0
C#CC[C@H](C=C)S/C=C/S,8.3

C8H10N2S2

isomer,relative enthalpy (kJ/mol)
c1n[nH]c2c1[C@H]1SCC[C@H]1SC2,0.0
c1n[nH]c2c1[C@H]1SCC[C@@H]1SC2,6.7

C5H10N2O2

isomer,relative enthalpy (kJ/mol)
NCC/C(=N\O)[C@H]1CO1,0.0
NCC/C(=N/O)[C@H]1CO1,4.1

C8H11F3O3S

isomer,relative enthalpy (kJ/mol)
CS(=O)(=O)[C@H]1CCC(=O)[C@H](C(F)(F)F)C1,0.0
CS(=O)(=O)[C@H]1CCC(=O)[C@@H](C(F)(F)F)C1,2.7

C17H20N2O2S

isomer,relative enthalpy (kJ/mol)
O=S(=O)(Nc1ccc2ccccc2c1)[C@H]1C[C@H]2CCN[C@H]2C1,0.0
O=S(=O)(Nc1ccc2ccccc2c1)[C@H]1C[C@@H]2CCN[C@@H]2C1,0.3
O=S(=O)(Nc1ccc2ccccc2c1)[C@H]1C[C@H]2CCN[C@@H]2C1,39.6
O=S(=O)(Nc1ccc2ccccc2c1)[C@H]1C[C@@H]2CCN[C@H]2C1,40.1

C14H17N3O4S

isomer,relative enthalpy (kJ/mol)
CC(C)(C)c1cc(/C=N/O)cc(S(=O)(=O)Nc2ccno2)c1,0.0
CC(C)(C)c1cc(/C=N\O)cc(S(=O)(=O)Nc2ccno2)c1,9.6

C4H6S

isomer,relative enthalpy (kJ/mol)
C=C(C)C=S,0.0
S=CC1CC1,45.8
CC#CCS,71.1
C#CCCS,78.2